# Vibrations, calculated (isolated molecules, harmonic)

## C[P@@](COC(F)(F)F)[C@@H]1CCO[C@H]2CC[C@@H]21, C10H16F3O2P

Vibrational wavenumbers, cm⁻¹: 17, 28, 42, 94, 125, 127, 138, 178, 200, 210, 227, 247, 268, 306, 354, 376, 417, 440, 449, 472, 519, 588, 608, 624, 646, 667, 715, 718, 773, 794, 813, 847, 876, 881, 903, 910, 918, 924, 963, 1008, 1035, 1058, 1074, 1078, 1107, 1124, 1150, 1183, 1189, 1209, 1226, 1236, 1242, 1257, 1261, 1262, 1269, 1295, 1306, 1316, 1325, 1333, 1364, 1372, 1399, 1413, 1443, 1474, 1477, 1483, 1490, 1493, 1505, 1515, 2978, 3001, 3004, 3024, 3027, 3034, 3039, 3066, 3078, 3095, 3101, 3114, 3118, 3133, 3135, 3147
Zero-point energy: 679 kJ/mol
Entropy at 298.15 K (vibrations below 60 cm^-1 counted as 60): 528.5 J/(mol K)
Rotational constants (GHz): 0.914, 0.254, 0.217

## C[P@@](COC(F)(F)F)[C@@H]1CCO[C@H]2CC[C@H]21, C10H16F3O2P

Vibrational wavenumbers, cm⁻¹: 15, 27, 38, 86, 106, 132, 155, 172, 189, 224, 234, 251, 268, 317, 328, 384, 403, 440, 445, 462, 497, 604, 624, 633, 637, 668, 709, 759, 765, 784, 821, 831, 880, 903, 915, 919, 933, 942, 963, 975, 1022, 1025, 1056, 1068, 1097, 1123, 1145, 1190, 1194, 1207, 1216, 1226, 1256, 1257, 1263, 1268, 1272, 1292, 1294, 1307, 1323, 1323, 1368, 1377, 1383, 1389, 1425, 1471, 1478, 1479, 1487, 1490, 1506, 1516, 2996, 3026, 3032, 3037, 3048, 3057, 3072, 3078, 3082, 3086, 3110, 3117, 3125, 3129, 3134, 3141
Zero-point energy: 679 kJ/mol
Entropy at 298.15 K (vibrations below 60 cm^-1 counted as 60): 529.5 J/(mol K)
Rotational constants (GHz): 0.782, 0.265, 0.241